## Heats of reaction (calculated, isolated molecules, 298.15 K, ±0.6 kcal/mol)

| reaction | type | ΔH (kcal/mol) | ΔG (kcal/mol) | log10 K |
| --- | --- | --- | --- | --- |
| c1[nH]nc2c1CCCN2 + ClCl -> ClC1CCc2c[nH]nc2N1 + Cl | chlorination of a saturated carbon | -35.6 | -35.0 | 25.7 |
| c1[nH]nc2c1CCCN2 + ClCl -> Clc1[nH]nc2c1CCCN2 + Cl | chlorination of the aromatic ring | -27.7 | -27.5 | 20.1 |
| c1[nH]nc2c1CCCN2 + O[N+](=O)[O-] -> O=[N+]([O-])c1[nH]nc2c1CCCN2 + O | nitration of the aromatic ring with nitric acid | -29.2 | -27.9 | 20.4 |
| c1[nH]nc2c1CCCN2 + ClCl -> ClC1CNc2n[nH]cc2C1 + Cl | chlorination of a saturated carbon | -31.0 | -30.5 | 22.3 |